Bond strengths of Fc1nsc(Br)n1, computed (isolated molecules, 298.15 K, ±0.4 kcal/mol)

bond: radicals formed | bond dissociation enthalpy (kcal/mol)
C-Br: Fc1n[c]sn1 + [Br] | 79.9
C-F: [F] + Brc1n[c]ns1 | 128.0